# Bond lengths and angles (computed, gas phase, atoms numbered as in the SMILES, hydrogens last)

## CC(=O)CC(=O)CCC(=O)C(F)F

| bond | length (Å) |
| --- | --- |
| C1-C2 | 1.501 |
| C2=O3 | 1.209 |
| C2-C4 | 1.527 |
| C4-C5 | 1.516 |
| C5=O6 | 1.210 |
| C5-C7 | 1.513 |
| C7-C8 | 1.515 |
| C8-C9 | 1.504 |
| C9=O10 | 1.208 |
| C9-C11 | 1.528 |
| C11-F12 | 1.353 |
| C11-F13 | 1.356 |

| angle | value (degrees) |
| --- | --- |
| C1-C2-O3 | 123.3 |
| C1-C2-C4 | 116.1 |
| O3-C2-C4 | 120.6 |
| C2-C4-C5 | 108.7 |
| C4-C5-O6 | 121.8 |
| C4-C5-C7 | 116.1 |
| O6-C5-C7 | 122.1 |
| C5-C7-C8 | 111.7 |
| C7-C8-C9 | 110.9 |
| C8-C9-O10 | 124.2 |
| C8-C9-C11 | 117.0 |
| O10-C9-C11 | 118.8 |
| C9-C11-F12 | 109.6 |
| C9-C11-F13 | 108.9 |

## CC(=O)CC(=O)CCC(=O)CC(=O)O

| bond | length (Å) |
| --- | --- |
| C1-C2 | 1.501 |
| C2=O3 | 1.210 |
| C2-C4 | 1.527 |
| C4-C5 | 1.516 |
| C5=O6 | 1.212 |
| C5-C7 | 1.508 |
| C7-C8 | 1.515 |
| C8-C9 | 1.509 |
| C9=O10 | 1.218 |
| C9-C11 | 1.506 |
| C11-C12 | 1.523 |
| C12=O13 | 1.200 |
| C12-O14 | 1.332 |

| angle | value (degrees) |
| --- | --- |
| C1-C2-O3 | 123.4 |
| C1-C2-C4 | 116.3 |
| O3-C2-C4 | 120.3 |
| C2-C4-C5 | 106.6 |
| C4-C5-O6 | 121.3 |
| C4-C5-C7 | 116.5 |
| O6-C5-C7 | 122.1 |
| C5-C7-C8 | 111.0 |
| C7-C8-C9 | 111.6 |
| C8-C9-O10 | 120.8 |
| C8-C9-C11 | 116.6 |
| O10-C9-C11 | 122.7 |
| C9-C11-C12 | 119.0 |
| C11-C12-O13 | 120.6 |

## CC(=O)CC(=O)CCC(=O)CC(C)=O

| bond | length (Å) |
| --- | --- |
| C1-C2 | 1.502 |
| C2=O3 | 1.210 |
| C2-C4 | 1.516 |
| C4-C5 | 1.514 |
| C5=O6 | 1.210 |
| C5-C7 | 1.516 |
| C7-C8 | 1.515 |
| C8-C9 | 1.507 |
| C9=O10 | 1.213 |
| C9-C11 | 1.518 |
| C11-C12 | 1.526 |
| C12-C13 | 1.501 |
| C12=O14 | 1.210 |

| angle | value (degrees) |
| --- | --- |
| C1-C2-O3 | 122.9 |
| C1-C2-C4 | 116.7 |
| O3-C2-C4 | 120.4 |
| C2-C4-C5 | 112.8 |
| C4-C5-O6 | 122.7 |
| C4-C5-C7 | 116.0 |
| O6-C5-C7 | 121.3 |
| C5-C7-C8 | 111.0 |
| C7-C8-C9 | 111.2 |
| C8-C9-O10 | 122.4 |
| C8-C9-C11 | 116.5 |
| O10-C9-C11 | 121.1 |
| C9-C11-C12 | 106.5 |
| C11-C12-C13 | 116.1 |

## CC(=O)CC(=O)CCC(=O)CF

| bond | length (Å) |
| --- | --- |
| C1-C2 | 1.501 |
| C2=O3 | 1.210 |
| C2-C4 | 1.516 |
| C4-C5 | 1.515 |
| C5=O6 | 1.210 |
| C5-C7 | 1.515 |
| C7-C8 | 1.514 |
| C8-C9 | 1.505 |
| C9=O10 | 1.211 |
| C9-C11 | 1.514 |
| C11-F12 | 1.380 |

| angle | value (degrees) |
| --- | --- |
| C1-C2-O3 | 122.9 |
| C1-C2-C4 | 117.0 |
| O3-C2-C4 | 120.1 |
| C2-C4-C5 | 113.1 |
| C4-C5-O6 | 122.8 |
| C4-C5-C7 | 115.7 |
| O6-C5-C7 | 121.5 |
| C5-C7-C8 | 111.5 |
| C7-C8-C9 | 110.7 |
| C8-C9-O10 | 123.0 |
| C8-C9-C11 | 118.3 |
| O10-C9-C11 | 118.7 |
| C9-C11-F12 | 111.6 |

## CC(=O)CC(=O)CCC(=O)CN

| bond | length (Å) |
| --- | --- |
| C1-C2 | 1.501 |
| C2=O3 | 1.210 |
| C2-C4 | 1.525 |
| C4-C5 | 1.519 |
| C5=O6 | 1.212 |
| C5-C7 | 1.507 |
| C7-C8 | 1.515 |
| C8-C9 | 1.516 |
| C9=O10 | 1.211 |
| C9-C11 | 1.515 |
| C11-N12 | 1.445 |

| angle | value (degrees) |
| --- | --- |
| C1-C2-O3 | 123.3 |
| C1-C2-C4 | 116.1 |
| O3-C2-C4 | 120.5 |
| C2-C4-C5 | 106.6 |
| C4-C5-O6 | 121.0 |
| C4-C5-C7 | 116.4 |
| O6-C5-C7 | 122.5 |
| C5-C7-C8 | 111.4 |
| C7-C8-C9 | 111.2 |
| C8-C9-O10 | 121.5 |
| C8-C9-C11 | 116.5 |
| O10-C9-C11 | 122.1 |
| C9-C11-N12 | 116.2 |

## CC(=O)CC(=O)CCC(=O)CO

| bond | length (Å) |
| --- | --- |
| C1-C2 | 1.501 |
| C2=O3 | 1.209 |
| C2-C4 | 1.528 |
| C4-C5 | 1.515 |
| C5=O6 | 1.211 |
| C5-C7 | 1.512 |
| C7-C8 | 1.515 |
| C8-C9 | 1.507 |
| C9=O10 | 1.214 |
| C9-C11 | 1.509 |
| C11-O12 | 1.397 |

| angle | value (degrees) |
| --- | --- |
| C1-C2-O3 | 123.3 |
| C1-C2-C4 | 116.2 |
| O3-C2-C4 | 120.5 |
| C2-C4-C5 | 108.8 |
| C4-C5-O6 | 121.8 |
| C4-C5-C7 | 116.3 |
| O6-C5-C7 | 121.9 |
| C5-C7-C8 | 111.2 |
| C7-C8-C9 | 111.4 |
| C8-C9-O10 | 122.6 |
| C8-C9-C11 | 117.7 |
| O10-C9-C11 | 119.7 |
| C9-C11-O12 | 111.7 |